## Calculated reaction energies (gas phase, 298.15 K, ±2 kJ/mol)

reaction: reaction enthalpy (kJ/mol)
C=CCC(C)(O)O + O → CC(O)CC(C)(O)O: -57
C=CCC(C)(O)O + O → CC(O)(O)CCCO: -36
C=CCC(C)(O)O + Br → CC(O)(O)CCCBr: -64
C=CCC(C)(O)O → C=CCC(=C)O + O: 78